A molecule relaxed and distorted, calculated positions (Å). Atoms in the order of the SMILES, hydrogens last

CC(C)CC(=O)CN

0.96 eV higher:
atom  x (Å)  y (Å)  z (Å)
C1    0.78   1.90   -0.66
C2    -0.33  1.01   -0.97
C3    -0.39  1.05   -2.49
C4    -0.16  -0.43  -0.49
C5    -0.33  -0.61  1.00
O6    -0.92  0.18   1.70
C7    0.27   -1.88  1.59
N8    -0.04  -2.14  2.98
H9    1.75   1.55   -0.83
H10   0.83   1.89   0.64
H11   0.66   2.93   -0.77
H12   -1.28  1.38   -0.56
H13   -1.21  0.45   -2.87
H14   0.54   0.67   -2.92
H15   -0.53  2.07   -2.85
H16   -0.90  -1.08  -0.96
H17   0.82   -0.82  -0.79
H18   1.35   -1.81  1.46
H19   -0.05  -2.73  0.98
H20   -1.03  -2.27  3.09
H21   0.18   -1.31  3.52

Relaxed:
atom  x (Å)  y (Å)  z (Å)
C1    0.79   1.90   -0.45
C2    -0.33  1.01   -0.97
C3    -0.39  1.05   -2.49
C4    -0.16  -0.43  -0.49
C5    -0.33  -0.61  1.00
O6    -0.92  0.18   1.70
C7    0.27   -1.88  1.59
N8    -0.04  -2.14  2.98
H9    1.75   1.55   -0.83
H10   0.83   1.89   0.64
H11   0.66   2.93   -0.77
H12   -1.28  1.38   -0.56
H13   -1.21  0.45   -2.87
H14   0.54   0.67   -2.92
H15   -0.53  2.07   -2.85
H16   -0.90  -1.08  -0.96
H17   0.82   -0.82  -0.79
H18   1.35   -1.81  1.46
H19   -0.05  -2.73  0.98
H20   -1.03  -2.27  3.09
H21   0.18   -1.31  3.52